Geometry (computed, isolated molecules, Å, at the energy minimum)

42
C15H22N2OS2
H -2.02 1.91 -0.74
C 0.08 1.17 2.95
H 1.05 1.10 2.45
H 0.86 -3.21 4.37
N -1.58 0.89 -2.51
C -2.20 -0.18 -0.25
H -2.16 0.41 -3.19
C -0.17 -0.04 3.79
C 0.29 -2.29 4.45
H 0.15 1.73 -1.00
H 2.56 1.40 -0.79
C 0.59 -1.19 3.65
C 0.32 0.45 -3.92
H -0.48 0.22 -4.63
H -1.13 -0.92 1.46
H 0.06 2.08 3.55
H -2.14 -1.13 -0.78
H -3.11 -0.20 0.35
N -1.50 -1.10 5.51
C -1.21 -0.05 4.73
C 2.06 1.11 -1.71
H -1.01 -3.04 5.99
S -1.19 1.45 1.68
O 2.74 -0.01 -3.78
H 2.54 -0.99 -1.97
H 1.40 -1.23 2.93
C -0.75 -2.20 5.35
C -1.03 -0.10 0.74
H 1.61 -0.49 -5.35
H 3.91 0.11 -2.17
H 2.10 1.98 -2.38
H 1.29 -1.47 -3.91
C 0.60 0.81 -1.37
H -1.83 0.83 4.86
C -0.26 0.25 -2.52
C -2.31 0.98 -1.25
C 2.85 -0.02 -2.37
S 0.61 -0.36 0.03
H 0.58 1.50 -4.09
C 1.49 -0.45 -4.27
H -0.34 -0.83 -2.37
H -3.36 1.11 -1.51

Structure: c1cncc(CS[C@H]2CCN[C@H]3CCOCC[C@@H]3S2)c1

25
C9H15N
H 0.57 0.46 -1.96
C -0.42 -0.88 -3.99
C 0.14 -1.40 -2.90
H -2.25 0.47 2.93
H -0.03 -2.01 -0.26
H -0.91 -1.38 1.96
C -0.45 -0.39 2.00
H -0.53 0.19 -4.11
C -0.09 -0.94 -0.46
H -1.16 -0.72 -0.58
H 1.08 1.69 2.42
H -2.49 2.41 1.51
H 1.72 -0.80 -1.59
C -1.68 1.71 1.35
C 0.40 -0.21 0.76
H -0.79 -1.51 -4.79
H 0.23 -2.48 -2.82
C 0.66 -0.60 -1.75
C 1.90 1.21 1.88
H -0.99 1.93 0.54
C -1.54 0.64 2.13
H 2.62 1.97 1.58
H 0.17 -0.38 2.90
H 2.41 0.52 2.56
N 1.45 0.51 0.69

Structure: C=CCC/C(CC=C)=N/C